Reaction enthalpies from bond strengths (calculated, gas phase, 298.15 K, bond dissociation enthalpies in kJ/mol, from a machine-learned potential, ±2 kJ/mol)

ClCCc1ccc(Cl)cc1 + hydrogen bromide, Br → Clc1ccc(CBr)cc1 + chloromethane, CCl; broken C-C in ClCCc1ccc(Cl)cc1 319.2, Br-H in hydrogen bromide, Br 364.7; formed C-Br in Clc1ccc(CBr)cc1 242.7, C-H in chloromethane, CCl 414.8; ΔH 683.9 - 657.5 = 26.4 kJ/mol

NCCCCCCC(=O)O + methane, C → CCCCCCCN + formic acid, O=CO; broken C-C in NCCCCCCC(=O)O 389.1, C-H in methane, C 438.0; formed C-C in CCCCCCCN 375.5, C-H in formic acid, O=CO 411.6; ΔH 827.1 - 787.1 = 40.0 kJ/mol

C#CCC=CNCC=C + hydrogen fluoride, F → C=CCNC=CCF + acetylene, C#C; broken C-C in C#CCC=CNCC=C 449.6, F-H in hydrogen fluoride, F 570.3; formed C-F in C=CCNC=CCF 402.0, C-H in acetylene, C#C 557.2; ΔH 1019.9 - 959.2 = 60.7 kJ/mol